**Electron affinities of radicals (computed, isolated molecules, 298.15 K, ±0.02 eV)**

{"radical": "C=Cc1ncccc1[S]", "anion": "C=Cc1ncccc1[S-]", "electron_affinity_ev": 2.657}
{"radical": "C#Cc1ncccc1[S]", "anion": "C#Cc1ncccc1[S-]", "electron_affinity_ev": 2.752}
{"radical": "C=Cc1cccnc1[O]", "anion": "C=Cc1cccnc1[O-]", "electron_affinity_ev": 2.779}
{"radical": "[S]c1cnccn1", "anion": "[S-]c1cnccn1", "electron_affinity_ev": 2.898}
{"radical": "C#Cc1cccnc1[O]", "anion": "C#Cc1cccnc1[O-]", "electron_affinity_ev": 2.929}
{"radical": "[S]c1cnc(Br)cn1", "anion": "[S-]c1cnc(Br)cn1", "electron_affinity_ev": 3.138}
{"radical": "[C]#Cc1cccnc1C", "anion": "[C-]#Cc1cccnc1C", "electron_affinity_ev": 3.389}
{"radical": "[C]#Cc1cccnc1F", "anion": "[C-]#Cc1cccnc1F", "electron_affinity_ev": 3.526}
{"radical": "[C]#Cc1cccnc1O", "anion": "[C-]#Cc1cccnc1O", "electron_affinity_ev": 3.673}
{"radical": "[C]#Cc1ncccc1S", "anion": "[C-]#Cc1ncccc1S", "electron_affinity_ev": 3.686}